Distorted molecules, calculated positions (Å) and forces (kJ/mol/Å, ±0.9). Atoms in the order of the SMILES, hydrogens last

C=CCSSCS(C)(=O)=O

Energy above the relaxed shape: 335.4 kJ/mol

atom	x (Å)	y (Å)	z (Å)	Fx (kJ/mol/Å)	Fy (kJ/mol/Å)	Fz (kJ/mol/Å)
C1	0.197	2.241	1.109	247.9	-204.1	729.2
C2	-0.173	2.585	-0.028	-516.0	350.2	-470.8
C3	0.087	1.941	-1.312	583.4	-40.3	-32.3
S4	-1.118	1.054	-2.048	-349.6	-199.4	-115.0
S5	-1.790	-0.401	-0.723	-39.3	111.6	-22.6
C6	-0.726	-1.742	-1.067	-44.5	-358.9	283.0
S7	0.788	-1.796	0.135	-13.7	-675.5	-748.1
C8	0.247	-1.859	1.716	-379.1	541.8	-160.5
O9	1.424	-0.637	-0.356	197.5	187.3	124.6
O10	1.411	-3.200	-0.183	-165.0	450.3	166.6
H11	-0.184	2.589	2.177	71.6	-39.4	-263.7
H12	1.006	1.496	1.134	-30.6	16.3	36.7
H13	-1.063	3.302	-0.111	122.6	-66.4	13.8
H14	0.326	2.646	-2.187	-7.2	-55.0	132.8
H15	1.006	1.164	-1.230	-161.1	218.2	-3.8
H16	-0.449	-1.756	-2.122	59.7	-19.5	39.2
H17	-1.240	-2.795	-0.725	72.7	242.6	-117.2
H18	-0.255	-2.710	1.876	-150.5	-286.4	86.0
H19	-0.376	-0.855	1.832	74.5	-209.3	-5.1
H20	1.088	-1.657	2.165	426.7	35.7	327.1

N#C[C@@](N)(CC1CC1)[C@@H]1CO1

Energy above the relaxed shape: 26.3 kJ/mol

atom	x (Å)	y (Å)	z (Å)	Fx (kJ/mol/Å)	Fy (kJ/mol/Å)	Fz (kJ/mol/Å)
N1	0.220	-1.404	2.975	25.5	-22.2	111.3
C2	-0.105	-1.227	1.889	16.6	25.5	-64.2
C3	-0.501	-0.951	0.507	-37.0	-42.9	-54.9
N4	-1.694	-1.734	0.168	172.5	-48.7	-141.9
C5	-0.799	0.550	0.353	-218.8	-47.8	67.2
C6	0.289	1.475	0.687	113.9	-41.8	-19.6
C7	0.270	2.826	0.125	-103.2	199.2	-34.4
C8	1.243	1.856	-0.424	78.3	-63.1	-98.8
C9	0.634	-1.362	-0.431	-18.9	-27.0	17.9
C10	0.342	-1.730	-1.821	110.6	-18.6	77.5
O11	0.645	-2.748	-0.821	3.6	75.9	-4.7
H12	-1.463	-2.735	0.170	-19.0	65.3	11.6
H13	-2.422	-1.538	0.780	-135.4	24.2	120.2
H14	-1.161	0.671	-0.682	12.8	13.6	38.5
H15	-1.667	0.775	1.061	75.3	-30.5	-94.1
H16	0.745	1.356	1.648	2.7	-5.5	42.8
H17	-0.611	3.100	-0.493	73.9	-22.5	42.7
H18	0.640	3.663	0.729	-14.2	-47.9	-26.8
H19	2.314	1.988	-0.194	-77.2	-10.4	-16.5
H20	1.020	1.419	-1.428	31.0	45.9	96.5
H21	1.589	-0.932	-0.121	-11.7	-26.6	-39.2
H22	1.134	-1.596	-2.550	-19.2	-2.8	-2.0
H23	-0.669	-1.752	-2.142	-62.1	8.7	-28.9

CSCC(=O)SCOC(C)=O

Energy above the relaxed shape: 214.6 kJ/mol

atom	x (Å)	y (Å)	z (Å)	Fx (kJ/mol/Å)	Fy (kJ/mol/Å)	Fz (kJ/mol/Å)
C1	-2.747	-1.508	0.874	127.7	-217.5	383.3
S2	-2.258	-2.471	-0.437	81.1	88.1	-305.4
C3	-2.236	-1.018	-1.706	51.8	21.8	222.3
C4	-1.107	0.008	-1.306	-157.6	-410.4	-239.3
O5	-1.341	0.871	-0.564	-13.1	294.1	224.2
S6	0.408	-0.402	-2.095	46.3	56.3	21.1
C7	1.351	0.887	-1.287	192.9	53.1	-59.1
O8	1.773	0.418	-0.009	44.0	51.4	14.9
C9	2.610	1.396	0.722	-650.7	-1465.3	398.1
C10	2.786	0.844	2.032	340.9	-21.1	182.8
O11	2.844	2.330	0.279	445.4	1488.6	-666.8
H12	-3.693	-1.134	0.756	-208.8	111.7	-12.8
H13	-2.760	-2.296	1.709	-52.6	90.3	-80.9
H14	-2.041	-0.834	1.318	39.8	78.8	-50.5
H15	-3.205	-0.490	-1.673	40.7	-40.8	-4.3
H16	-2.019	-1.459	-2.630	9.8	-55.8	-141.4
H17	2.270	1.122	-1.936	-127.4	-39.9	77.4
H18	0.760	1.813	-1.216	4.1	-45.8	5.9
H19	3.280	-0.139	1.972	-54.5	28.6	7.4
H20	3.524	1.523	2.514	-43.6	-48.1	-1.2
H21	1.937	0.822	2.655	-115.8	-17.9	24.4

C=C(C)COC(=O)/C=C/C#CC

Energy above the relaxed shape: 245.3 kJ/mol

atom	x (Å)	y (Å)	z (Å)	Fx (kJ/mol/Å)	Fy (kJ/mol/Å)	Fz (kJ/mol/Å)
C1	0.608	1.074	-4.389	423.4	182.6	141.3
C2	0.269	0.235	-3.448	-363.0	-271.5	6.0
C3	-1.080	-0.586	-3.646	-2.8	120.0	218.6
C4	1.044	-0.197	-2.254	502.7	-177.1	-336.5
O5	0.433	0.015	-1.079	-548.5	313.3	-488.3
C6	0.917	-0.402	-0.049	163.1	3.5	608.1
O7	2.003	-0.876	-0.023	238.5	-186.6	87.0
C8	0.098	0.014	1.126	763.6	-442.1	436.3
C9	0.601	-0.270	2.436	-34.2	-19.1	-445.3
C10	-0.086	-0.094	3.612	-21.4	48.7	-25.1
C11	-0.689	0.153	4.612	20.5	-15.2	67.6
C12	-1.266	0.404	5.880	-248.1	225.8	92.3
H13	0.049	1.343	-5.223	-88.1	10.8	-116.8
H14	1.645	1.600	-4.238	-198.0	-74.4	-51.1
H15	-1.728	-0.240	-4.446	45.2	-7.8	-35.6
H16	-0.922	-1.661	-3.652	25.3	-2.2	-41.2
H17	-1.724	-0.438	-2.725	70.7	-4.9	-71.5
H18	2.096	0.353	-2.347	-191.9	-100.3	65.6
H19	1.347	-1.376	-2.346	-79.5	260.8	14.5
H20	-0.731	0.437	0.988	-631.8	315.8	-101.0
H21	1.561	-0.771	2.510	0.0	10.1	-26.0
H22	-1.676	1.510	5.903	95.0	-189.1	11.6
H23	-0.642	0.234	6.746	36.1	4.1	-6.3
H24	-2.184	-0.183	6.020	23.0	-5.4	-4.1

O=C[C@@H](CCF)[C@H]1CO1

Energy above the relaxed shape: 159.8 kJ/mol

atom	x (Å)	y (Å)	z (Å)	Fx (kJ/mol/Å)	Fy (kJ/mol/Å)	Fz (kJ/mol/Å)
O1	0.379	2.215	-1.215	144.0	163.9	-516.6
C2	0.085	1.667	-0.258	-187.4	-79.2	787.0
C3	-0.136	0.163	0.095	152.0	259.3	232.7
C4	-0.054	-0.585	-1.096	53.1	-619.1	-180.2
C5	-1.115	-0.410	-2.055	-456.8	115.3	-122.0
F6	-2.353	-0.783	-1.412	29.5	9.4	-15.0
C7	1.031	-0.215	1.064	-100.5	-102.7	159.8
C8	0.844	-0.213	2.585	-100.0	-3.5	-289.0
O9	0.725	-1.420	1.860	11.5	35.0	-70.4
H10	-0.049	2.333	0.743	11.2	-109.3	-135.7
H11	-1.088	0.084	0.651	42.7	-4.5	-35.0
H12	0.730	-0.410	-1.762	229.8	84.5	-26.2
H13	0.105	-1.791	-0.895	-66.1	274.9	-24.9
H14	-1.166	-1.037	-2.979	87.1	53.8	76.5
H15	-1.336	0.693	-2.332	82.0	-167.9	27.4
H16	2.042	-0.292	0.658	-32.1	34.5	0.8
H17	-0.102	0.167	2.909	-32.0	29.4	38.7
H18	1.647	-0.174	3.242	132.1	26.2	91.9

CC(=O)C[C@@H](Cl)CC[N+](=O)[O-]

Energy above the relaxed shape: 558.6 kJ/mol

atom	x (Å)	y (Å)	z (Å)	Fx (kJ/mol/Å)	Fy (kJ/mol/Å)	Fz (kJ/mol/Å)
C1	-2.200	1.679	0.453	1300.8	113.9	-909.4
C2	-1.885	0.350	0.001	510.8	-238.5	-31.1
O3	-2.039	-0.743	0.531	-195.2	117.6	27.2
C4	-0.724	0.227	-1.063	258.9	-12.4	-135.6
C5	-0.073	-1.179	-0.939	281.2	-26.1	64.8
Cl6	1.052	-1.427	-2.399	-55.7	23.9	46.8
C7	0.836	-1.712	0.343	-209.2	603.4	144.6
C8	2.052	-0.757	0.528	-24.6	276.3	-40.0
N9	1.658	0.869	1.138	-126.8	-243.1	-295.7
O10	0.602	0.782	1.707	-91.2	97.9	178.1
O11	2.060	1.853	0.533	63.8	-27.7	79.3
H12	-2.247	2.238	-0.597	-39.2	-89.8	132.2
H13	-3.014	1.699	0.695	-1486.7	138.2	632.0
H14	-1.343	2.280	0.693	12.8	-28.5	156.8
H15	0.250	0.875	-1.179	-192.4	0.7	137.4
H16	-0.965	0.359	-2.144	-76.4	-46.9	69.2
H17	-0.747	-1.939	-1.014	-195.4	-170.2	-61.3
H18	1.322	-2.646	0.198	-48.6	-113.3	-5.5
H19	0.091	-1.439	1.363	222.5	-159.3	-273.9
H20	2.548	-0.265	-0.340	-13.3	-133.6	33.0
H21	2.687	-0.988	1.335	103.8	-82.5	50.8